## Conformers, calculated (isolated molecules, atoms numbered as in the SMILES, hydrogens last, ±0.4 kJ/mol)

### CCO[C@@H](C)O[C@H]1C[C@@]1(F)Sc1ncn[nH]1

conformer  shape                                                                                                                       ΔE (kJ/mol)
1          C1-C2-O3-C4 174°; C2-O3-C4-C5 84°; O3-C4-O6-C7 65°; C4-O6-C7-C8 159°; C8-C9-S11-C12 157°; hydrogen bond N16-H···O3 1.81 Å   0.00
2          C1-C2-O3-C4 -80°; C2-O3-C4-C5 127°; O3-C4-O6-C7 60°; C4-O6-C7-C8 78°; C8-C9-S11-C12 142°; hydrogen bond N16-H···O6 1.97 Å   6.49
3          C1-C2-O3-C4 -77°; C2-O3-C4-C5 123°; O3-C4-O6-C7 69°; C4-O6-C7-C8 162°; C8-C9-S11-C12 158°; hydrogen bond N16-H···O3 1.79 Å  6.86
4          C1-C2-O3-C4 -177°; C2-O3-C4-C5 -44°; O3-C4-O6-C7 75°; C4-O6-C7-C8 -170°; C8-C9-S11-C12 -69°                                 9.32
5          C1-C2-O3-C4 99°; C2-O3-C4-C5 170°; O3-C4-O6-C7 169°; C4-O6-C7-C8 -160°; C8-C9-S11-C12 154°                                  9.64

### CCO[C@@H](C)O[C@H]1C[C@]1(F)Sc1ncn[nH]1

conformer  shape                                                                                                                         ΔE (kJ/mol)
1          C1-C2-O3-C4 -174°; C2-O3-C4-C5 69°; O3-C4-O6-C7 78°; C4-O6-C7-C8 -169°; C8-C9-S11-C12 -140°; hydrogen bond N16-H···O3 1.88 Å  0.00
2          C1-C2-O3-C4 -178°; C2-O3-C4-C5 171°; O3-C4-O6-C7 -57°; C4-O6-C7-C8 -167°; C8-C9-S11-C12 -134°                                 6.63
3          C1-C2-O3-C4 -78°; C2-O3-C4-C5 170°; O3-C4-O6-C7 161°; C4-O6-C7-C8 -149°; C8-C9-S11-C12 -139°                                  9.22
4          C1-C2-O3-C4 97°; C2-O3-C4-C5 169°; O3-C4-O6-C7 -65°; C4-O6-C7-C8 -175°; C8-C9-S11-C12 -149°                                   9.36
5          C1-C2-O3-C4 101°; C2-O3-C4-C5 171°; O3-C4-O6-C7 163°; C4-O6-C7-C8 -151°; C8-C9-S11-C12 -137°                                  11.54

### CCO[C@@H](C)Oc1ncn[nH]1

conformer  shape                                                                   ΔE (kJ/mol)
1          C1-C2-O3-C4 -175°; C2-O3-C4-C5 170°; O3-C4-O6-C7 156°; C4-O6-C7-N8 -1°  0.00
2          C1-C2-O3-C4 -174°; C2-O3-C4-C5 171°; O3-C4-O6-C7 104°; C4-O6-C7-N8 5°   0.08
3          C1-C2-O3-C4 -71°; C2-O3-C4-C5 172°; O3-C4-O6-C7 107°; C4-O6-C7-N8 0°    2.51
4          C1-C2-O3-C4 -81°; C2-O3-C4-C5 167°; O3-C4-O6-C7 156°; C4-O6-C7-N8 0°    4.02

### CCO[C@@H](C)c1ccc(C#N)c(NC[C@@H]2C[C@@H]3CCCO[C@H]3C2)c1

conformer  shape                                                                                                                                          ΔE (kJ/mol)
1          C1-C2-O3-C4 174°; C2-O3-C4-C5 75°; O3-C4-C6-C7 -21°; C9-C12-N13-C14 168°; C12-N13-C14-C15 -178°; C16 on C17 equatorial; C23 on C22 equatorial  0.00
2          C1-C2-O3-C4 171°; C2-O3-C4-C5 71°; O3-C4-C6-C7 -28°; C9-C12-N13-C14 -151°; C12-N13-C14-C15 87°; C16 on C17 equatorial; C23 on C22 equatorial   0.02
3          C1-C2-O3-C4 73°; C2-O3-C4-C5 151°; O3-C4-C6-C7 -37°; C9-C12-N13-C14 -165°; C12-N13-C14-C15 67°; C16 on C17 equatorial; C23 on C22 equatorial   0.65
4          C1-C2-O3-C4 74°; C2-O3-C4-C5 151°; O3-C4-C6-C7 -38°; C9-C12-N13-C14 167°; C12-N13-C14-C15 -173°; C16 on C17 equatorial; C23 on C22 equatorial  1.00
5          C1-C2-O3-C4 -80°; C2-O3-C4-C5 169°; O3-C4-C6-C7 -38°; C9-C12-N13-C14 -151°; C12-N13-C14-C15 88°                                                21.11

### CCO[C@@H](C)c1ccc(C#N)c(NC[C@@H]2C[C@H]3CCCO[C@@H]3C2)c1

conformer  shape                                                                                                                                           ΔE (kJ/mol)
1          C1-C2-O3-C4 -81°; C2-O3-C4-C5 168°; O3-C4-C6-C7 146°; C9-C12-N13-C14 -171°; C12-N13-C14-C15 179°; C16 on C17 equatorial; C23 on C22 equatorial  0.00
2          C1-C2-O3-C4 73°; C2-O3-C4-C5 149°; O3-C4-C6-C7 147°; C9-C12-N13-C14 -167°; C12-N13-C14-C15 68°; C16 on C17 equatorial; C23 on C22 equatorial    0.80
3          C1-C2-O3-C4 174°; C2-O3-C4-C5 77°; O3-C4-C6-C7 165°; C9-C12-N13-C14 -157°; C12-N13-C14-C15 91°; C16 on C17 equatorial; C23 on C22 equatorial    2.43
4          C1-C2-O3-C4 179°; C2-O3-C4-C5 80°; O3-C4-C6-C7 166°; C9-C12-N13-C14 -174°; C12-N13-C14-C15 177°; C16 on C17 equatorial; C23 on C22 equatorial   2.94
5          C1-C2-O3-C4 75°; C2-O3-C4-C5 152°; O3-C4-C6-C7 -39°; C9-C12-N13-C14 169°; C12-N13-C14-C15 -175°; C16 on C17 equatorial; C23 on C22 equatorial   3.04

### CCO[C@@H](C)c1ccc(C#N)c(NC[C@@H]2C[C@H]3CCCO[C@H]3C2)c1

conformer  shape                                                                                                                                      ΔE (kJ/mol)
1          C1-C2-O3-C4 -80°; C2-O3-C4-C5 170°; O3-C4-C6-C7 -40°; C9-C12-N13-C14 165°; C12-N13-C14-C15 -173°; C16 on C17 axial; C23 on C22 equatorial  0.00
2          C1-C2-O3-C4 75°; C2-O3-C4-C5 152°; O3-C4-C6-C7 -39°; C9-C12-N13-C14 166°; C12-N13-C14-C15 -174°; C16 on C17 axial; C23 on C22 equatorial   1.56
3          C1-C2-O3-C4 79°; C2-O3-C4-C5 154°; O3-C4-C6-C7 -41°; C9-C12-N13-C14 -170°; C12-N13-C14-C15 173°; C16 on C17 axial; C23 on C22 equatorial   2.78
4          C1-C2-O3-C4 178°; C2-O3-C4-C5 168°; O3-C4-C6-C7 148°; C9-C12-N13-C14 159°; C12-N13-C14-C15 -64°                                            3.18
5          C1-C2-O3-C4 -179°; C2-O3-C4-C5 167°; O3-C4-C6-C7 148°; C9-C12-N13-C14 33°; C12-N13-C14-C15 148°; C16 on C17 axial; C23 on C22 equatorial   8.38